# Computed heats of reaction (isolated molecules, 298.15 K, from a machine-learned potential, ±0.5 kcal/mol)

reaction	type	reaction enthalpy (kcal/mol)	ΔG (kcal/mol)
CC1CS1 + O=CO → O=C(O)C1CS1 + C	reverse of the exchange of groups with methane	-6.7	-4.9
CC(=O)O + CC1CS1 → O=C(O)CC1CS1 + C	reverse of the exchange of groups with methane	-1.6	0.6
COC(O)C1CS1 → O=CC1CS1 + CO	reverse of the addition of methanol to the carbonyl group	13.0	-0.1
NC1CS1 + 2 O → O=[N+]([O-])C1CS1 + 3 [H][H]	reverse of the reduction of the nitro group with hydrogen	110.3	106.9